**Geometry and vibrations, calculated (gas phase, Å, at the energy minimum)**

CC(C)(C)/C=C/C=C/F, C8H13F

Harmonic vibrations (cm^-1): 60, 102, 111, 171, 238, 256, 281, 292, 303, 324, 357, 357, 458, 479, 483, 603, 779, 817, 868, 928, 946, 946, 960, 962, 1005, 1050, 1050, 1136, 1165, 1231, 1244, 1257, 1312, 1324, 1339, 1357, 1397, 1402, 1427, 1486, 1491, 1495, 1510, 1510, 1526, 1675, 1723, 3024, 3026, 3031, 3100, 3103, 3107, 3108, 3111, 3112, 3118, 3164, 3184, 3214
Zero-point energy: 500 kJ/mol
Entropy at 298.15 K (vibrations below 60 cm^-1 counted as 60): 417.7 J/(mol K)
Rotational constants (GHz): 4.139, 0.562, 0.554

22
C8H13F
H 2.0524 1.9024 -0.6000
C -0.6611 2.0845 -0.7000
C 0.1864 1.1080 0.1220
H 0.9935 1.0205 2.1385
H 0.4067 -3.9876 -0.9386
C -0.9613 -2.5981 -0.0353
H 0.8109 -1.5116 -0.6530
H -0.5855 1.8044 2.0314
C -0.5651 -0.1908 0.2339
H -1.5442 -0.1140 0.7017
H -1.9345 -2.5261 0.4335
H -0.8074 1.7122 -1.7139
C -0.5401 -3.7865 -0.4594
F -1.2939 -4.8884 -0.3198
C 1.5474 0.9378 -0.5414
H 2.1837 0.2598 0.0280
H -1.6422 2.2264 -0.2448
H 1.4486 0.5483 -1.5551
H 0.8589 2.6577 1.4799
C -0.1582 -1.3971 -0.1812
H -0.1702 3.0573 -0.7566
C 0.3753 1.6809 1.5303

CC(C)(C)/C=C/C=C/Oc1ccccc1, C14H18O

Harmonic vibrations (cm^-1): 21, 35, 43, 69, 111, 156, 196, 210, 235, 238, 283, 302, 307, 329, 352, 358, 398, 420, 444, 479, 503, 522, 572, 621, 630, 704, 768, 780, 822, 837, 848, 877, 910, 939, 946, 946, 960, 961, 980, 999, 1007, 1018, 1044, 1049, 1050, 1098, 1144, 1163, 1172, 1189, 1232, 1244, 1262, 1277, 1311, 1321, 1332, 1339, 1354, 1364, 1396, 1401, 1426, 1486, 1491, 1492, 1494, 1510, 1510, 1526, 1530, 1640, 1647, 1678, 1720, 3024, 3025, 3031, 3100, 3102, 3106, 3107, 3110, 3111, 3114, 3158, 3163, 3178, 3186, 3193, 3205, 3211, 3215
Zero-point energy: 744 kJ/mol
Entropy at 298.15 K (vibrations below 60 cm^-1 counted as 60): 516.3 J/(mol K)
Rotational constants (GHz): 2.093, 0.168, 0.162

33
C14H18O
C 3.2970 0.2019 -1.5438
H 4.2746 0.4054 0.3863
H -1.9154 -0.9283 2.3707
H 4.5266 0.2802 -3.3286
O -2.5588 0.8328 0.4416
C -5.2369 -0.9260 3.0757
H 0.8708 -0.9105 -0.6991
H 1.9955 1.9064 -1.0656
H 5.3888 0.3287 -0.9868
C -3.8922 -1.2610 3.1544
H -6.7042 0.2610 2.0489
C -5.6599 -0.0088 2.1165
H -5.9487 -1.3688 3.7568
C 4.4273 0.7168 -0.6471
H 4.4747 1.8063 -0.6697
H 4.2243 -1.7207 -1.8264
C 3.5615 0.6547 -2.9835
C -0.3091 0.8482 -0.2513
H -1.4627 -0.9052 0.1191
C -3.4061 0.2108 1.3230
C -2.9655 -0.6912 2.2847
H 3.5761 1.7432 -3.0521
C -4.7505 0.5592 1.2372
H 2.4894 -1.7246 -2.1416
H -3.5511 -1.9615 3.9034
C 3.2666 -1.3208 -1.4921
H 3.0884 -1.6784 -0.4776
H -5.0593 1.2673 0.4824
H -0.3246 1.9308 -0.2251
C -1.4041 0.1772 0.1161
C 2.0050 0.8183 -1.0794
C 0.8961 0.1735 -0.6930
H 2.7864 0.2832 -3.6539

CC(C)(C)/C=C\C=C/Oc1ccccc1, C14H18O

Harmonic vibrations (cm^-1): 20, 37, 43, 69, 122, 144, 169, 209, 240, 242, 273, 287, 294, 364, 380, 399, 403, 421, 436, 497, 530, 594, 621, 627, 704, 729, 759, 763, 770, 803, 840, 859, 912, 917, 943, 948, 949, 963, 981, 1000, 1003, 1016, 1034, 1047, 1055, 1060, 1098, 1133, 1171, 1187, 1237, 1247, 1260, 1264, 1290, 1318, 1324, 1353, 1385, 1401, 1401, 1430, 1467, 1485, 1491, 1491, 1492, 1509, 1510, 1524, 1530, 1635, 1641, 1655, 1706, 3025, 3030, 3034, 3101, 3102, 3105, 3108, 3126, 3128, 3137, 3177, 3180, 3185, 3192, 3204, 3209, 3214, 3227
Zero-point energy: 745 kJ/mol
Entropy at 298.15 K (vibrations below 60 cm^-1 counted as 60): 513.6 J/(mol K)
Rotational constants (GHz): 2.130, 0.191, 0.186

33
C14H18O
C -0.2078 0.0942 0.5973
H 2.0469 3.4463 -2.0420
H -0.4342 -0.3022 1.5744
H 6.2474 2.6791 -1.5585
H 3.3533 0.1116 0.2914
C -2.8961 -1.6272 0.6014
H -0.7516 0.2455 -1.4726
H -4.6742 -2.8440 0.8419
H 5.7061 0.7181 -0.1501
C -1.9936 -2.7150 1.1937
C 5.2177 2.4224 -1.3574
O 1.2407 1.4861 -0.6425
H -1.7229 -3.4434 0.4293
H -1.0725 -2.3054 1.6030
H -3.9009 -3.0097 -0.7379
H -3.8585 -1.1665 2.4838
C -1.0738 -0.1861 -0.5334
H -2.5178 -3.2392 1.9949
H -2.7003 -1.0008 -1.5060
C -4.1545 -2.3012 0.0517
H 1.5375 1.0453 1.3645
C 2.5707 1.7662 -0.8344
C 4.1858 3.1861 -1.8979
H -4.8418 -1.5620 -0.3620
C -3.3207 -0.6397 1.6933
H 4.4124 4.0402 -2.5200
C 0.8947 0.8500 0.5161
H -2.4681 -0.1342 2.1423
H -3.9808 0.1240 1.2817
C 4.9128 1.3250 -0.5632
C 2.8619 2.8637 -1.6380
C 3.5882 0.9842 -0.3005
C -2.2061 -0.9113 -0.5440

CC(C)(C)/C=C\C=C\Oc1ccccc1, C14H18O

Harmonic vibrations (cm^-1): 20, 38, 52, 68, 103, 172, 212, 213, 220, 235, 270, 292, 296, 320, 368, 385, 403, 410, 421, 488, 529, 559, 605, 624, 679, 704, 749, 764, 772, 833, 839, 866, 911, 920, 946, 948, 950, 962, 981, 998, 1000, 1018, 1044, 1055, 1055, 1098, 1120, 1153, 1172, 1188, 1242, 1247, 1261, 1274, 1284, 1312, 1326, 1347, 1355, 1400, 1402, 1425, 1453, 1486, 1491, 1492, 1492, 1509, 1510, 1524, 1530, 1640, 1642, 1659, 1710, 3025, 3030, 3034, 3101, 3103, 3104, 3109, 3125, 3129, 3130, 3152, 3161, 3186, 3193, 3204, 3209, 3213, 3215
Zero-point energy: 744 kJ/mol
Entropy at 298.15 K (vibrations below 60 cm^-1 counted as 60): 515.1 J/(mol K)
Rotational constants (GHz): 2.045, 0.187, 0.182

33
C14H18O
C 2.7232 -2.3366 0.4888
H -2.3206 2.2966 -0.1547
C -1.2730 -0.0474 0.0092
H -2.0144 0.1839 0.7657
C 2.9286 -1.0809 1.3424
C 1.6786 -0.7355 2.1290
H 3.6530 -2.5925 -0.0224
H 4.9768 -1.6107 1.8178
C 4.0522 -1.3651 2.3410
H 4.2759 -0.1580 -0.0777
C -0.0057 -0.3616 0.2987
H 1.9511 -2.2010 -0.2656
H 4.2388 -0.4958 2.9728
C -3.5893 0.3625 -2.6424
H -0.3080 -0.2141 2.4186
H -5.6934 3.0214 -2.7024
C -4.0465 2.7802 -1.3482
C 0.4500 -0.4355 1.6742
H 2.5976 0.3509 -0.2769
O -1.7283 -0.0727 -1.2775
H -5.2761 0.8664 -3.8537
C -2.9838 1.9752 -0.9446
H 3.5492 0.9791 1.0642
H 3.7926 -2.2052 2.9866
C -4.6383 1.1787 -3.0391
H 2.4342 -3.1811 1.1144
C 3.3586 0.0939 0.4574
H 1.8008 -0.7236 3.2070
H -3.3913 -0.5819 -3.1278
C -2.7693 0.7650 -1.5934
H -4.2138 3.7235 -0.8482
H 0.6656 -0.5670 -0.5219
C -4.8750 2.3889 -2.3913